**Electron affinities of radicals (computed, gas phase, 298.15 K, from a machine-learned potential, ±0.02 eV)**

radical: anion, electron affinity (eV)
[CH2]C(=O)N1C=CCC1: [CH2-]C(=O)N1C=CCC1, 1.806